**Geometry and vibrations, computed (isolated molecules, Å, at the energy minimum)**

C=CCN/C=C/CO, C6H11NO

19
C=CCN/C=C/CO C6H11NO
C 2.493 -2.357 1.454
C 1.522 -2.199 0.556
C 0.586 -1.035 0.548
N 0.700 -0.314 -0.705
C -0.084 0.805 -0.909
C -1.129 1.203 -0.167
C -1.959 2.376 -0.563
O -3.287 2.009 -0.939
H 3.148 -3.216 1.431
H 2.648 -1.632 2.242
H 1.383 -2.933 -0.229
H -0.444 -1.389 0.634
H 0.779 -0.386 1.411
H 1.646 -0.222 -1.035
H 0.190 1.373 -1.791
H -1.427 0.659 0.720
H -2.087 3.068 0.267
H -1.467 2.918 -1.377
H -3.209 1.272 -1.548

Harmonic vibrations (cm^-1): 57, 63, 116, 120, 166, 298, 310, 328, 358, 434, 486, 517, 653, 684, 816, 925, 940, 952, 970, 995, 1023, 1038, 1056, 1145, 1171, 1207, 1235, 1270, 1316, 1317, 1336, 1365, 1382, 1431, 1464, 1512, 1517, 1519, 1699, 1714, 2988, 3011, 3050, 3093, 3145, 3162, 3164, 3184, 3240, 3606, 3836
Zero-point energy: 103.5 kcal/mol
Entropy at 298.15 K (vibrations below 60 cm^-1 counted as 60): 402.0 J/(mol K)
Rotational constants (GHz): 7.807, 0.657, 0.643

C=CCN/C=C\COC, C7H13NO

22
C=CCN/C=C\COC C7H13NO
C -0.203 -2.506 0.165
C 0.189 -2.390 1.432
C 0.587 -1.097 2.091
N 0.526 0.074 1.245
C 1.547 0.276 0.335
C 1.468 1.039 -0.766
C 0.221 1.754 -1.169
O -0.885 0.854 -1.164
C -2.079 1.513 -1.519
H -0.480 -3.469 -0.239
H -0.252 -1.651 -0.496
H 0.229 -3.269 2.067
H 1.606 -1.182 2.476
H -0.048 -0.931 2.964
H -0.386 0.247 0.848
H 2.479 -0.213 0.590
H 2.350 1.151 -1.378
H 0.331 2.187 -2.168
H -0.004 2.577 -0.476
H -2.011 1.929 -2.529
H -2.879 0.779 -1.488
H -2.305 2.326 -0.822

Harmonic vibrations (cm^-1): 47, 64, 82, 108, 144, 180, 231, 269, 307, 338, 411, 510, 557, 618, 671, 727, 730, 907, 939, 952, 961, 965, 1009, 1023, 1044, 1063, 1138, 1158, 1188, 1207, 1226, 1249, 1280, 1320, 1341, 1382, 1400, 1439, 1458, 1479, 1489, 1499, 1510, 1517, 1525, 1692, 1710, 2957, 2996, 3028, 3031, 3052, 3066, 3139, 3140, 3152, 3170, 3217, 3240, 3558
Zero-point energy: 121.2 kcal/mol
Entropy at 298.15 K (vibrations below 60 cm^-1 counted as 60): 426.1 J/(mol K)
Rotational constants (GHz): 2.388, 0.989, 0.821

C=CCN/C=C/Cc1ccccc1, C12H15N

28
C=CCN/C=C/Cc1ccccc1 C12H15N
C -0.021 -2.715 4.309
C 0.766 -1.696 3.969
C 0.577 -0.885 2.728
N 1.760 -0.969 1.894
C 1.768 -0.284 0.686
C 0.891 0.647 0.287
C 1.041 1.399 -1.002
C -0.145 1.224 -1.923
C -0.878 2.321 -2.368
C -1.971 2.154 -3.215
C -2.343 0.881 -3.629
C -1.616 -0.223 -3.189
C -0.531 -0.051 -2.340
H -0.855 -3.008 3.685
H 0.142 -3.275 5.218
H 1.601 -1.418 4.601
H -0.326 -1.211 2.198
H 0.435 0.166 2.993
H 2.133 -1.903 1.830
H 2.616 -0.526 0.055
H 0.029 0.890 0.897
H 1.171 2.466 -0.806
H 1.949 1.062 -1.509
H -0.592 3.315 -2.049
H -2.532 3.017 -3.547
H -3.191 0.747 -4.285
H -1.900 -1.217 -3.505
H 0.023 -0.911 -1.986

Harmonic vibrations (cm^-1): 18, 32, 52, 83, 93, 144, 193, 264, 269, 319, 345, 393, 411, 434, 484, 549, 594, 628, 654, 684, 711, 762, 789, 837, 859, 912, 927, 938, 949, 963, 987, 995, 1003, 1019, 1023, 1045, 1050, 1097, 1117, 1170, 1171, 1197, 1198, 1226, 1232, 1266, 1297, 1315, 1330, 1342, 1360, 1366, 1382, 1463, 1480, 1490, 1509, 1517, 1532, 1633, 1653, 1698, 1719, 2982, 3021, 3047, 3062, 3144, 3159, 3163, 3169, 3172, 3172, 3184, 3193, 3206, 3239, 3590
Zero-point energy: 151.1 kcal/mol
Entropy at 298.15 K (vibrations below 60 cm^-1 counted as 60): 475.0 J/(mol K)
Rotational constants (GHz): 1.761, 0.287, 0.267

C=CCN/C=C/OC, C6H11NO

19
C=CCN/C=C/OC C6H11NO
C -0.025 -3.504 0.265
C -0.554 -2.612 1.100
C -0.439 -1.125 0.973
N 0.102 -0.721 -0.303
C 0.197 0.659 -0.553
C 0.027 1.620 0.366
O 0.209 2.960 0.178
C 0.563 3.352 -1.128
H 0.566 -3.201 -0.587
H -0.159 -4.563 0.431
H -1.120 -2.957 1.958
H 0.225 -0.752 1.759
H -1.423 -0.672 1.167
H -0.363 -1.198 -1.063
H 0.486 0.899 -1.565
H -0.256 1.414 1.386
H 0.652 4.433 -1.112
H 1.517 2.910 -1.426
H -0.205 3.059 -1.847

Harmonic vibrations (cm^-1): 61, 84, 129, 186, 234, 257, 269, 279, 364, 481, 550, 584, 667, 716, 794, 921, 940, 944, 987, 994, 1021, 1052, 1126, 1183, 1200, 1229, 1256, 1268, 1326, 1348, 1371, 1393, 1455, 1477, 1502, 1502, 1511, 1520, 1694, 1720, 2949, 3008, 3029, 3070, 3154, 3154, 3166, 3211, 3228, 3248, 3550
Zero-point energy: 103.4 kcal/mol
Entropy at 298.15 K (vibrations below 60 cm^-1 counted as 60): 392.1 J/(mol K)
Rotational constants (GHz): 8.679, 0.746, 0.696

C=CCN/C=C/OC(F)(F)F, C6H8F3NO

19
C=CCN/C=C/OC(F)(F)F C6H8F3NO
C -1.975 3.141 -0.897
C -0.788 2.638 -0.566
C -0.588 1.226 -0.118
N 0.302 0.535 -1.032
C 0.609 -0.788 -0.783
C 0.313 -1.461 0.330
O 0.714 -2.803 0.408
C 1.513 -3.094 1.447
F 1.779 -4.387 1.409
F 0.938 -2.817 2.623
F 2.666 -2.426 1.415
H -2.871 2.536 -0.847
H -2.083 4.167 -1.216
H 0.103 3.253 -0.625
H -1.556 0.718 -0.027
H -0.117 1.213 0.868
H 0.122 0.736 -2.003
H 1.164 -1.292 -1.562
H -0.245 -1.095 1.176

Harmonic vibrations (cm^-1): 26, 44, 57, 82, 104, 167, 273, 289, 330, 363, 432, 448, 473, 527, 587, 630, 654, 684, 722, 777, 902, 936, 949, 954, 998, 1022, 1043, 1157, 1172, 1204, 1238, 1259, 1271, 1305, 1317, 1327, 1356, 1372, 1464, 1511, 1518, 1699, 1732, 2984, 3046, 3146, 3166, 3200, 3235, 3241, 3599
Zero-point energy: 88.6 kcal/mol
Entropy at 298.15 K (vibrations below 60 cm^-1 counted as 60): 447.2 J/(mol K)
Rotational constants (GHz): 3.408, 0.370, 0.361